One bond to hydrogen stretched or pressed, calculated positions (pm) and forces (nN, ±0.014). Atoms in the order of the SMILES, hydrogens last

| molecule | bond | relaxed length (pm) | length (pm) | force on H, away from its neighbour (nN) | energy above the relaxed shape (zJ) |
| --- | --- | --- | --- | --- | --- |
| C(=N/COc1ccccc1)/Oc1ccccc1 | C17–H30 | 108.1 | 140.5 | -7.682 | 167 |
| C#C[C@H]1CC[C@H](C(=O)O)C1=O | C4–H15 | 108.6 | 100.0 | 6.035 | 24 |
| O=C(/C=C\CO)OC[SiH3] | C5–H12 | 109.4 | 131.3 | -5.955 | 80 |
| O=[N+]([O-])NC/C=C\Cc1ccccc1 | C7–H19 | 108.3 | 140.9 | -7.439 | 164 |
| COc1cc(C(N)=O)[nH]n1 | C4–H14 | 107.5 | 98.9 | 6.485 | 26 |
| COCC(=C=O)NC(C)=O | C1–H11 | 109.4 | 120.3 | -4.082 | 25 |
| CC#CCCCB(O)O | C4–H13 | 109.2 | 100.5 | 5.807 | 23 |
| O=C[C@H]([SiH3])/C=C\CF | C5–H14 | 108.3 | 119.1 | -4.460 | 27 |

C(=N/COc1ccccc1)/Oc1ccccc1:

| atom | x (pm) | y (pm) | z (pm) | Fx (nN) | Fy (nN) | Fz (nN) |
| --- | --- | --- | --- | --- | --- | --- |
| C1 | -64.7 | -42.9 | -79.0 | -0.051 | -0.085 | -0.074 |
| N2 | -0.1 | 59.9 | -46.8 | 0.050 | 0.056 | 0.038 |
| C3 | 18.1 | 85.6 | 94.3 | -0.025 | 0.008 | 0.019 |
| O4 | 54.2 | 219.3 | 117.0 | 0.015 | 0.015 | -0.001 |
| C5 | 181.9 | 257.2 | 87.0 | -0.018 | -0.014 | -0.016 |
| C6 | 217.2 | 385.6 | 128.5 | 0.010 | -0.007 | -0.018 |
| C7 | 344.7 | 433.6 | 103.8 | 0.008 | 0.068 | 0.044 |
| C8 | 438.5 | 354.5 | 37.9 | 0.054 | -0.002 | -0.027 |
| C9 | 402.4 | 227.0 | -3.5 | 0.012 | 0.019 | 0.007 |
| C10 | 274.3 | 177.4 | 20.1 | -0.006 | -0.008 | 0.000 |
| O11 | -112.7 | -132.4 | 12.4 | 0.045 | -0.053 | 0.057 |
| C12 | -206.3 | -224.0 | -32.2 | 0.141 | 0.723 | -0.114 |
| C13 | -193.8 | -354.5 | 13.2 | -0.149 | -0.119 | -0.066 |
| C14 | -288.2 | -448.8 | -25.4 | -0.014 | 0.017 | -0.004 |
| C15 | -393.4 | -412.9 | -109.1 | 0.165 | 0.016 | 0.113 |
| C16 | -404.6 | -281.7 | -153.5 | -0.154 | 0.481 | -0.231 |
| C17 | -311.3 | -186.0 | -114.6 | -0.728 | 6.211 | -2.027 |
| H18 | -84.0 | -68.5 | -182.6 | 0.018 | 0.005 | 0.016 |
| H19 | 94.1 | 18.2 | 135.0 | 0.008 | 0.001 | -0.010 |
| H20 | -74.7 | 71.4 | 149.4 | 0.005 | 0.000 | 0.003 |
| H21 | 143.4 | 445.4 | 179.9 | -0.010 | 0.005 | 0.006 |
| H22 | 371.2 | 533.3 | 136.6 | -0.011 | -0.052 | -0.025 |
| H23 | 538.0 | 392.1 | 18.6 | -0.036 | -0.019 | 0.010 |
| H24 | 473.8 | 165.0 | -55.8 | -0.010 | 0.000 | 0.008 |
| H25 | 247.1 | 79.8 | -16.6 | -0.002 | 0.003 | 0.008 |
| H26 | -111.1 | -380.3 | 77.8 | 0.005 | 0.042 | -0.013 |
| H27 | -279.2 | -550.5 | 9.8 | 0.007 | -0.028 | 0.007 |
| H28 | -466.5 | -486.7 | -139.0 | -0.013 | 0.036 | -0.021 |
| H29 | -486.7 | -252.8 | -217.4 | -0.017 | -0.025 | -0.012 |
| H30 | -324.0 | -52.4 | -156.2 | 0.701 | -7.290 | 2.321 |

C#C[C@H]1CC[C@H](C(=O)O)C1=O:

| atom | x (pm) | y (pm) | z (pm) | Fx (nN) | Fy (nN) | Fz (nN) |
| --- | --- | --- | --- | --- | --- | --- |
| C1 | -195.5 | -164.0 | -264.4 | -0.008 | -0.033 | -0.043 |
| C2 | -157.4 | -98.1 | -171.1 | -0.011 | -0.004 | 0.004 |
| C3 | -109.7 | -21.4 | -57.4 | 0.093 | 0.043 | -0.047 |
| C4 | -98.5 | -96.6 | 76.0 | 5.115 | 0.642 | -2.489 |
| C5 | -1.7 | -10.7 | 157.9 | 0.130 | -0.054 | -0.076 |
| C6 | 104.2 | 30.2 | 56.1 | 0.000 | 0.019 | 0.045 |
| C7 | 184.4 | 154.8 | 90.4 | -0.012 | -0.041 | -0.034 |
| O8 | 193.3 | 196.1 | 202.5 | 0.009 | 0.013 | 0.006 |
| O9 | 247.5 | 212.5 | -12.4 | 0.002 | 0.027 | 0.034 |
| C10 | 30.2 | 37.0 | -76.8 | -0.015 | -0.004 | 0.053 |
| O11 | 75.4 | 82.7 | -179.0 | 0.024 | 0.018 | -0.060 |
| H12 | -229.1 | -221.4 | -347.2 | 0.009 | 0.023 | 0.032 |
| H13 | -174.1 | 66.2 | -42.8 | -0.009 | -0.012 | 0.006 |
| H14 | -55.9 | -195.3 | 57.6 | 0.103 | 0.015 | -0.049 |
| H15 | -187.5 | -108.9 | 119.9 | -5.377 | -0.693 | 2.651 |
| H16 | -51.4 | 78.5 | 196.0 | -0.025 | 0.021 | 0.007 |
| H17 | 40.5 | -63.4 | 243.0 | -0.012 | 0.018 | -0.022 |
| H18 | 177.4 | -50.5 | 43.5 | -0.013 | 0.008 | -0.005 |
| H19 | 215.6 | 173.5 | -95.7 | -0.002 | -0.010 | -0.014 |

O=C(/C=C\CO)OC[SiH3]:

| atom | x (pm) | y (pm) | z (pm) | Fx (nN) | Fy (nN) | Fz (nN) |
| --- | --- | --- | --- | --- | --- | --- |
| O1 | -29.5 | -58.4 | 109.7 | 0.015 | 0.042 | 0.011 |
| C2 | 12.9 | -9.6 | 7.2 | 0.010 | -0.025 | -0.007 |
| C3 | 143.3 | -36.4 | -55.7 | 0.011 | 0.036 | 0.052 |
| C4 | 228.6 | -130.8 | -13.8 | -0.394 | -0.215 | 0.095 |
| C5 | 210.0 | -223.8 | 103.7 | -4.084 | -2.579 | -0.502 |
| O6 | 200.5 | -157.1 | 227.6 | -0.096 | -0.430 | -0.476 |
| O7 | -57.4 | 78.9 | -65.5 | -0.012 | -0.013 | -0.011 |
| C8 | -187.3 | 112.4 | -12.5 | 0.005 | -0.023 | 0.010 |
| Si9 | -263.9 | 240.0 | -127.5 | -0.002 | 0.024 | -0.002 |
| H10 | 167.0 | 24.6 | -141.6 | 0.011 | 0.013 | -0.006 |
| H11 | 320.4 | -141.6 | -70.3 | 0.014 | -0.071 | 0.029 |
| H12 | 104.3 | -298.7 | 82.6 | 4.851 | 3.350 | 0.851 |
| H13 | 296.4 | -289.4 | 110.8 | -0.266 | -0.191 | -0.008 |
| H14 | 114.6 | -113.5 | 226.6 | -0.057 | 0.087 | -0.035 |
| H15 | -248.0 | 22.0 | -5.7 | 0.002 | 0.008 | 0.001 |
| H16 | -176.1 | 150.5 | 89.1 | -0.003 | 0.007 | 0.007 |
| H17 | -278.9 | 183.0 | -262.5 | -0.004 | -0.005 | -0.007 |
| H18 | -178.3 | 359.8 | -133.1 | -0.005 | -0.008 | 0.004 |
| H19 | -396.3 | 275.7 | -73.1 | 0.006 | -0.006 | -0.005 |

O=[N+]([O-])NC/C=C\Cc1ccccc1:

| atom | x (pm) | y (pm) | z (pm) | Fx (nN) | Fy (nN) | Fz (nN) |
| --- | --- | --- | --- | --- | --- | --- |
| O1 | 161.0 | 223.3 | 190.0 | -0.001 | -0.004 | 0.014 |
| N2 | 219.4 | 161.9 | 102.3 | 0.024 | 0.043 | -0.040 |
| O3 | 316.8 | 200.3 | 39.6 | -0.021 | -0.033 | 0.032 |
| N4 | 173.0 | 34.8 | 75.9 | -0.001 | 0.006 | -0.001 |
| C5 | 201.7 | -17.0 | -57.9 | -0.160 | -0.130 | 0.042 |
| C6 | 144.9 | 65.4 | -170.2 | -0.142 | 0.477 | -0.539 |
| C7 | 26.5 | 43.0 | -227.8 | -1.779 | 3.892 | -4.692 |
| C8 | -69.9 | -67.0 | -189.4 | -0.279 | 0.245 | -0.325 |
| C9 | -114.6 | -60.3 | -45.1 | 0.039 | 0.030 | 0.012 |
| C10 | -159.6 | 60.0 | 9.9 | 0.009 | 0.043 | -0.027 |
| C11 | -196.4 | 67.7 | 143.6 | -0.008 | -0.028 | 0.031 |
| C12 | -189.3 | -45.3 | 224.7 | -0.002 | 0.052 | -0.046 |
| C13 | -146.0 | -165.8 | 170.8 | -0.002 | 0.016 | 0.008 |
| C14 | -109.0 | -172.9 | 36.7 | 0.005 | -0.004 | -0.018 |
| H15 | 76.0 | 30.9 | 105.1 | 0.008 | 0.003 | -0.009 |
| H16 | 160.0 | -117.5 | -57.9 | 0.019 | -0.006 | 0.020 |
| H17 | 309.5 | -25.2 | -67.4 | 0.025 | 0.025 | -0.030 |
| H18 | 204.9 | 148.9 | -203.8 | 0.005 | -0.019 | 0.030 |
| H19 | -13.5 | 129.2 | -331.8 | 2.144 | -4.529 | 5.499 |
| H20 | -157.4 | -61.3 | -254.4 | 0.045 | -0.042 | 0.052 |
| H21 | -24.5 | -164.6 | -207.7 | 0.063 | 0.015 | -0.037 |
| H22 | -162.9 | 148.8 | -51.9 | 0.000 | 0.001 | 0.001 |
| H23 | -229.2 | 162.0 | 184.8 | 0.001 | -0.006 | 0.004 |
| H24 | -216.6 | -39.0 | 329.0 | -0.002 | -0.011 | 0.017 |
| H25 | -139.8 | -253.9 | 233.0 | 0.002 | -0.028 | 0.007 |
| H26 | -74.1 | -266.9 | -4.3 | 0.011 | -0.007 | -0.005 |

COc1cc(C(N)=O)[nH]n1:

| atom | x (pm) | y (pm) | z (pm) | Fx (nN) | Fy (nN) | Fz (nN) |
| --- | --- | --- | --- | --- | --- | --- |
| C1 | -209.7 | 65.2 | -257.6 | 0.016 | 0.016 | -0.049 |
| O2 | -75.1 | 80.1 | -213.1 | -0.001 | 0.014 | -0.026 |
| C3 | -50.4 | 29.6 | -91.6 | -0.029 | -0.071 | 0.107 |
| C4 | 75.2 | 33.3 | -28.1 | -5.327 | -2.490 | 2.276 |
| C5 | 52.4 | -29.6 | 92.8 | -0.073 | 0.028 | -0.084 |
| C6 | 135.2 | -62.7 | 210.5 | -0.034 | -0.040 | 0.050 |
| N7 | 264.8 | -24.6 | 204.5 | -0.070 | -0.001 | -0.039 |
| O8 | 86.7 | -120.9 | 306.1 | 0.023 | 0.022 | -0.022 |
| N9 | -77.4 | -64.9 | 94.4 | -0.030 | -0.048 | 0.051 |
| N10 | -143.2 | -30.0 | -17.6 | -0.012 | 0.007 | 0.002 |
| H11 | -213.2 | 110.7 | -356.0 | -0.004 | -0.006 | 0.020 |
| H12 | -278.2 | 115.7 | -189.8 | -0.015 | 0.004 | 0.014 |
| H13 | -236.7 | -40.0 | -263.3 | -0.005 | -0.013 | 0.010 |
| H14 | 158.9 | 72.3 | -63.5 | 5.493 | 2.558 | -2.311 |
| H15 | 302.5 | 21.6 | 124.1 | 0.023 | 0.024 | -0.037 |
| H16 | 324.5 | -46.4 | 281.9 | 0.042 | -0.018 | 0.061 |
| H17 | -123.7 | -113.0 | 169.5 | 0.005 | 0.017 | -0.020 |

COCC(=C=O)NC(C)=O:

| atom | x (pm) | y (pm) | z (pm) | Fx (nN) | Fy (nN) | Fz (nN) |
| --- | --- | --- | --- | --- | --- | --- |
| C1 | -147.9 | -117.1 | -198.2 | -1.868 | 2.118 | -2.204 |
| O2 | -12.1 | -81.3 | -215.4 | -0.338 | -0.021 | -0.034 |
| C3 | 12.1 | 54.8 | -184.1 | -0.016 | 0.058 | 0.029 |
| C4 | -1.3 | 82.6 | -38.0 | 0.030 | -0.034 | -0.002 |
| C5 | -87.2 | 173.5 | 7.8 | 0.008 | -0.022 | -0.008 |
| O6 | -166.8 | 258.2 | 16.7 | -0.019 | 0.022 | 0.015 |
| N7 | 78.8 | 7.4 | 50.2 | -0.027 | 0.049 | -0.052 |
| C8 | 65.2 | 31.0 | 181.9 | -0.051 | 0.044 | 0.054 |
| C9 | 144.4 | -52.5 | 278.0 | -0.013 | -0.019 | -0.015 |
| O10 | -11.0 | 121.0 | 217.1 | 0.047 | -0.036 | -0.030 |
| H11 | -218.8 | -50.0 | -268.5 | 2.365 | -2.288 | 2.416 |
| H12 | -157.0 | -221.3 | -227.0 | -0.070 | 0.059 | -0.118 |
| H13 | -179.6 | -104.8 | -94.5 | -0.104 | 0.141 | -0.081 |
| H14 | -55.2 | 120.6 | -239.9 | 0.002 | -0.045 | 0.001 |
| H15 | 114.3 | 73.4 | -217.3 | 0.022 | -0.014 | 0.007 |
| H16 | 125.3 | -74.1 | 14.4 | 0.015 | -0.026 | 0.003 |
| H17 | 212.9 | 12.3 | 332.2 | 0.020 | 0.016 | 0.019 |
| H18 | 201.0 | -130.8 | 228.3 | -0.001 | 0.005 | -0.004 |
| H19 | 76.3 | -96.8 | 350.2 | 0.000 | -0.007 | 0.004 |

CC#CCCCB(O)O:

| atom | x (pm) | y (pm) | z (pm) | Fx (nN) | Fy (nN) | Fz (nN) |
| --- | --- | --- | --- | --- | --- | --- |
| C1 | 432.1 | 19.2 | -35.8 | 0.017 | 0.004 | 0.007 |
| C2 | 289.2 | -10.9 | -32.6 | -0.009 | 0.003 | -0.007 |
| C3 | 171.2 | -35.7 | -31.2 | 0.079 | 0.105 | -0.026 |
| C4 | 27.6 | -63.0 | -26.8 | 0.745 | 5.377 | -0.522 |
| C5 | -42.2 | 9.4 | 88.5 | 0.042 | 0.160 | 0.009 |
| C6 | -191.6 | -22.5 | 93.5 | 0.004 | 0.013 | -0.010 |
| B7 | -277.0 | 33.9 | -26.3 | 0.001 | 0.000 | 0.024 |
| O8 | -226.3 | 133.5 | -103.9 | 0.009 | 0.019 | -0.021 |
| O9 | -403.5 | -9.9 | -55.3 | -0.042 | -0.083 | 0.054 |
| H10 | 490.0 | -62.2 | 7.4 | 0.003 | -0.009 | 0.005 |
| H11 | 453.7 | 109.7 | 20.7 | -0.001 | 0.000 | 0.001 |
| H12 | 466.2 | 34.3 | -138.0 | -0.003 | -0.001 | -0.006 |
| H13 | 12.9 | -162.0 | -17.6 | -0.839 | -5.719 | 0.556 |
| H14 | -17.7 | -32.5 | -121.2 | 0.010 | 0.123 | -0.028 |
| H15 | -27.5 | 116.8 | 76.5 | -0.026 | -0.026 | 0.027 |
| H16 | 6.1 | -19.2 | 182.0 | -0.011 | -0.003 | -0.015 |
| H17 | -206.1 | -130.6 | 102.4 | -0.011 | -0.027 | 0.001 |
| H18 | -234.4 | 19.5 | 185.3 | 0.003 | -0.001 | -0.004 |
| H19 | -288.7 | 161.4 | -171.3 | 0.003 | -0.006 | 0.012 |
| H20 | -433.0 | -80.3 | 2.4 | 0.028 | 0.073 | -0.061 |

O=C[C@H]([SiH3])/C=C\CF:

| atom | x (pm) | y (pm) | z (pm) | Fx (nN) | Fy (nN) | Fz (nN) |
| --- | --- | --- | --- | --- | --- | --- |
| O1 | -280.6 | 81.5 | -98.4 | 0.019 | 0.023 | -0.057 |
| C2 | -166.5 | 99.9 | -133.9 | -0.059 | 0.016 | -0.003 |
| C3 | -45.3 | 45.1 | -65.2 | -0.142 | -0.062 | 0.094 |
| Si4 | 16.1 | -104.0 | -165.6 | 0.003 | -0.045 | -0.007 |
| C5 | -72.9 | -1.2 | 74.5 | -3.910 | -1.139 | 0.571 |
| C6 | 12.1 | -12.1 | 176.8 | -0.122 | -0.076 | 0.133 |
| C7 | 157.5 | 20.7 | 183.9 | -0.026 | 0.032 | -0.089 |
| F8 | 206.3 | 77.1 | 66.9 | 0.002 | -0.015 | 0.029 |
| H9 | -145.2 | 158.5 | -225.1 | -0.011 | -0.008 | 0.009 |
| H10 | 35.0 | 118.4 | -71.6 | -0.015 | 0.004 | 0.038 |
| H11 | 33.9 | -65.5 | -307.1 | 0.002 | 0.003 | 0.010 |
| H12 | 144.3 | -148.7 | -109.0 | -0.004 | 0.005 | 0.000 |
| H13 | -84.3 | -211.4 | -155.9 | 0.004 | 0.009 | -0.007 |
| H14 | -185.8 | -34.4 | 92.9 | 4.220 | 1.250 | -0.721 |
| H15 | -27.0 | -49.7 | 270.7 | 0.027 | 0.014 | -0.012 |
| H16 | 176.2 | 91.9 | 264.3 | 0.000 | 0.012 | 0.015 |
| H17 | 216.0 | -69.3 | 203.5 | 0.010 | -0.019 | 0.000 |